Computed effects of one substituent (isolated molecules, 298.15 K, machine-learned potential, ±2 kJ/mol):

Bond dissociation enthalpy:

substituent	molecule	product	bond dissociation enthalpy (kJ/mol)
fluoromethyl	COC(CF)(CCF)OC	COC([CH]CF)(CF)OC + [H]	420.7
carboxy	COC(CF)(CC(=O)O)OC	COC([CH]C(=O)O)(CF)OC + [H]	405.4
fluoro	COC(CF)(CF)OC	COC([CH]F)(CF)OC + [H]	420.4
4-methylphenyl	COC(CF)(Cc1ccc(C)cc1)OC	COC([CH]c1ccc(C)cc1)(CF)OC + [H]	383.2
H	COC(C)(CF)OC	[CH2]C(CF)(OC)OC + [H]	433.8

substituent	molecule	product	bond dissociation enthalpy (kJ/mol)
chloro	CC(C)(C)c1cccc(OCCl)c1	CC(C)(C)c1cccc([O])c1 + [CH2]Cl	272.8
H	COc1cccc(C(C)(C)C)c1	[CH3] + CC(C)(C)c1cccc([O])c1	268.9
ethyl	CCCOc1cccc(C(C)(C)C)c1	[CH2]CC + CC(C)(C)c1cccc([O])c1	280.2
methyl	CCOc1cccc(C(C)(C)C)c1	[CH2]C + CC(C)(C)c1cccc([O])c1	278.8
aminomethyl	CC(C)(C)c1cccc(OCCN)c1	CC(C)(C)c1cccc([O])c1 + [CH2]CN	283.5

Deprotonation enthalpy:

substituent	molecule	product	deprotonation enthalpy (kJ/mol)
chloro	N#Cc1ccc2nc(Cl)[nH]c2c1	N#Cc1ccc2nc(Cl)[n-]c2c1	1336.7
formyl	N#Cc1ccc2nc(C=O)[nH]c2c1	N#Cc1ccc2nc(C=O)[n-]c2c1	1349.1
acetamido	CC(=O)Nc1nc2ccc(C#N)cc2[nH]1	CC(=O)Nc1nc2ccc(C#N)cc2[n-]1	1355.7
methylsulfonyl	CS(=O)(=O)c1nc2ccc(C#N)cc2[nH]1	CS(=O)(=O)c1nc2ccc(C#N)cc2[n-]1	1323.6
methylthio	CSc1nc2ccc(C#N)cc2[nH]1	CSc1nc2ccc(C#N)cc2[n-]1	1360.6